Heats of reaction (computed, isolated molecules, 298.15 K, ±2 kJ/mol)

reaction: type | reaction enthalpy (kJ/mol) | ΔG (kJ/mol)
COCNC(C)=O + ClCl ⇌ COCNC(=O)CCl + Cl: chlorination of a saturated carbon | -111.9 | -107.1
COCNC(C)=O + ClCl ⇌ COC(Cl)NC(C)=O + Cl: chlorination of a saturated carbon | -133.7 | -132.0